Computed electron affinities of radicals (gas phase, 298.15 K, machine-learned potential, ±0.5 kcal/mol)

radical: anion | electron affinity (kcal/mol)
CCN(C)C=CC([O])=O: CCN(C)C=CC(=O)[O-] | 70.6
COC1CCC(C(F)(F)F)C(C[NH])C1: COC1CCC(C(F)(F)F)C(C[NH-])C1 | 26.0